## Computed electron affinities of radicals (isolated molecules, 298.15 K, ±0.4 kcal/mol)

radical,anion,electron affinity (kcal/mol)
O=C[CH]C(=O)C(=O)O,O=C[CH-]C(=O)C(=O)O,86.8
O=C[CH]C(=O)CF,O=C[CH-]C(=O)CF,71.9
O=CCC(=O)[CH]F,O=CCC(=O)[CH-]F,51.6
O=C[CH]C(=O)CO,O=C[CH-]C(=O)CO,74.8
O=CCC(=O)[CH]O,O=CCC(=O)[CH-]O,43.2
[O]CC(=O)CC=O,O=CCC(=O)C[O-],61.5
O=C[CH]C(=O)Cl,O=C[CH-]C(=O)Cl,86.6